Calculated enthalpies of isomers (isolated molecules, 298.15 K)

C2H4BrN (±0.14 kcal/mol):

isomer: ΔH relative to the lowest isomer listed (kcal/mol)
N/C=C/Br: 3.8
N/C=C\Br: 0.0

C15H21NO2 (±0.8 kcal/mol):

COC(CC(C)(C)C)(OC)c1ccc(C#N)cc1: 40.4
CC(=O)NC1([C@@H](O)Cc2cccc(C)c2)CCC1: 20.5
O=C(O[C@@H]1CCC[C@@H]2CCCC[C@H]21)c1ccc[nH]1: 0.0

C4H11O4PS (±0.2 kcal/mol):

CO[P@@](C)(=O)OC[S@@](C)=O: 0.6
CO[P@@](C)(=O)OC[S@](C)=O: 0.0

C7H10O2 (±0.4 kcal/mol):

C#CCC[C@@H](O)[C@@H]1CO1: 49.8
CC(=O)/C=C/C=C/CO: 7.2
C=CC/C=C\OC(C)=O: 2.0
CC(C)c1cocc1O: 0.0